**Bond dissociation enthalpy by substituent, computed (isolated molecules, 298.15 K, ±0.02 eV)**

substituent	molecule	product	bond dissociation enthalpy (eV)
trimethylsilyl	C[Si](C)(C)C(C=O)CC#N	C[Si](C)(C)C([CH]C#N)C=O + [H]	3.882
H	N#CCCC=O	N#C[CH]CC=O + [H]	4.053
vinyl	C=CC(C=O)CC#N	C=CC([CH]C#N)C=O + [H]	4.073
4-pyridyl	N#CCC(C=O)c1ccncc1	N#C[CH]C(C=O)c1ccncc1 + [H]	4.088
phenoxy	N#CCC(C=O)Oc1ccccc1	N#C[CH]C(C=O)Oc1ccccc1 + [H]	4.090
acetamido	CC(=O)NC(C=O)CC#N	CC(=O)NC([CH]C#N)C=O + [H]	4.142

substituent	molecule	product	bond dissociation enthalpy (eV)
benzyl	CC(=O)c1cccc(OCCc2ccccc2)c1	CC(=O)c1[c]ccc(OCCc2ccccc2)c1 + [H]	4.888
methoxy	COCOc1cccc(C(C)=O)c1	COCOc1cc[c]c(C(C)=O)c1 + [H]	4.889
hydroxy	CC(=O)c1cccc(OCO)c1	CC(=O)c1[c]ccc(OCO)c1 + [H]	4.890
phenyl	CC(=O)c1cccc(OCc2ccccc2)c1	CC(=O)c1[c]ccc(OCc2ccccc2)c1 + [H]	4.892
methylthio	CSCOc1cccc(C(C)=O)c1	CSCOc1cc[c]c(C(C)=O)c1 + [H]	4.893
amino	CC(=O)c1cccc(OCN)c1	CC(=O)c1[c]ccc(OCN)c1 + [H]	4.893
cyclopropyl	CC(=O)c1cccc(OCC2CC2)c1	CC(=O)c1[c]ccc(OCC2CC2)c1 + [H]	4.894
ethynyl	C#CCOc1cccc(C(C)=O)c1	C#CCOc1cc[c]c(C(C)=O)c1 + [H]	4.894
acetoxy	CC(=O)OCOc1cccc(C(C)=O)c1	CC(=O)OCOc1cc[c]c(C(C)=O)c1 + [H]	4.894
methyl	CCOc1cccc(C(C)=O)c1	CCOc1cc[c]c(C(C)=O)c1 + [H]	4.894
isopropyl	CC(=O)c1cccc(OCC(C)C)c1	CC(=O)c1[c]ccc(OCC(C)C)c1 + [H]	4.894
H	COc1cccc(C(C)=O)c1	COc1cc[c]c(C(C)=O)c1 + [H]	4.894
tert-butyl	CC(=O)c1cccc(OCC(C)(C)C)c1	CC(=O)c1[c]ccc(OCC(C)(C)C)c1 + [H]	4.894
ethyl	CCCOc1cccc(C(C)=O)c1	CCCOc1cc[c]c(C(C)=O)c1 + [H]	4.894
fluoro	CC(=O)c1cccc(OCF)c1	CC(=O)c1[c]ccc(OCF)c1 + [H]	4.895
aminomethyl	CC(=O)c1cccc(OCCN)c1	CC(=O)c1[c]ccc(OCCN)c1 + [H]	4.895
vinyl	C=CCOc1cccc(C(C)=O)c1	C=CCOc1cc[c]c(C(C)=O)c1 + [H]	4.895
dimethylamino	CC(=O)c1cccc(OCN(C)C)c1	CC(=O)c1[c]ccc(OCN(C)C)c1 + [H]	4.895
chloro	CC(=O)c1cccc(OCCl)c1	CC(=O)c1[c]ccc(OCCl)c1 + [H]	4.896
bromo	CC(=O)c1cccc(OCBr)c1	CC(=O)c1[c]ccc(OCBr)c1 + [H]	4.897
carboxy	CC(=O)c1cccc(OCC(=O)O)c1	CC(=O)c1[c]ccc(OCC(=O)O)c1 + [H]	4.897
hydroxymethyl	CC(=O)c1cccc(OCCO)c1	CC(=O)c1[c]ccc(OCCO)c1 + [H]	4.898
methoxycarbonyl	COC(=O)COc1cccc(C(C)=O)c1	COC(=O)COc1cc[c]c(C(C)=O)c1 + [H]	4.898
mercapto	CC(=O)c1cccc(OCS)c1	CC(=O)c1[c]ccc(OCS)c1 + [H]	4.899
formyl	CC(=O)c1cccc(OCC=O)c1	CC(=O)c1[c]ccc(OCC=O)c1 + [H]	4.899
carbamoyl	CC(=O)c1cccc(OCC(N)=O)c1	CC(=O)c1[c]ccc(OCC(N)=O)c1 + [H]	4.900
acetyl	CC(=O)COc1cccc(C(C)=O)c1	CC(=O)COc1cc[c]c(C(C)=O)c1 + [H]	4.901
cyano	CC(=O)c1cccc(OCC#N)c1	CC(=O)c1[c]ccc(OCC#N)c1 + [H]	4.901
trifluoromethyl	CC(=O)c1cccc(OCC(F)(F)F)c1	CC(=O)c1[c]ccc(OCC(F)(F)F)c1 + [H]	4.902
nitro	CC(=O)c1cccc(OC[N+](=O)[O-])c1	CC(=O)c1[c]ccc(OC[N+](=O)[O-])c1 + [H]	4.903
methylsulfonyl	CC(=O)c1cccc(OCS(C)(=O)=O)c1	CC(=O)c1[c]ccc(OCS(C)(=O)=O)c1 + [H]	4.913
acetamido	CC(=O)NCOc1cccc(C(C)=O)c1	CC(=O)NCOc1cc[c]c(C(C)=O)c1 + [H]	4.964